Isomers (calculated, gas phase, 298.15 K):

**C11H18O3 (±1 kJ/mol)**

isomer: ΔH relative to the lowest isomer listed (kJ/mol)
COC(=O)[C@@H]1CC[C@@H]2C[C@H](OC)C[C@@H]21: 0
COC(=O)[C@@H]1CC[C@H]2C[C@@H](OC)C[C@H]21: 1
COC(=O)[C@@H]1CC[C@H]2C[C@@H](OC)C[C@@H]21: 32
COC(=O)[C@@H]1CC[C@@H]2C[C@H](OC)C[C@H]21: 32

**C7H13NO3 (±2 kJ/mol)**

CCCOC(=O)NCC(C)=O: 0
CCCNC(=O)OCC(C)=O: 7
CC(C)CNC(=O)OCC=O: 33
O=C(NCC1CC1)OCCO: 108
COCOC(=O)NCC1CC1: 138

**C4H9BO3 (±1.5 kJ/mol)**

COBCCC(=O)O: 0
COCCBC(=O)O: 203

**C8H18BNO4S (±3 kJ/mol)**

CN(C[C@@H]1CCC[C@H]1S(C)(=O)=O)B(O)O: 0
CSCO[C@@H]1C[C@@H](CN)[C@@H](B(O)O)CO1: 103